Computed bond dissociation enthalpies of CC(O)CCC1CC1 (gas phase, 298.15 K, machine-learned potential, ±1.9 kJ/mol)

bond	radicals formed	bond dissociation enthalpy (kJ/mol)
C-H	CC(O)CCC1[CH]C1 + [H]	454.6
C-H	CC(O)CC[C]1CC1 + [H]	443.8
O-H	CC([O])CCC1CC1 + [H]	443.1
C-H	[CH2]C(O)CCC1CC1 + [H]	427.6
C-H	CC(O)[CH]CC1CC1 + [H]	418.1
C-C	[CH2]CC(C)O + [CH]1CC1	408.3
C-H	CC(O)C[CH]C1CC1 + [H]	405.9
C-O	C[CH]CCC1CC1 + [OH]	399.9
C-H	C[C](O)CCC1CC1 + [H]	394.4
C-C	[CH2]C(C)O + [CH2]C1CC1	364.0
C-C	[CH3] + O[CH]CCC1CC1	363.1
C-C	C[CH]O + [CH2]CC1CC1	360.8